Computed reaction enthalpies from bond strengths (isolated molecules, 298.15 K, bond dissociation enthalpies in kcal/mol, ±0.5 kcal/mol)

C#Cc1cccc(C#C)c1 + F -> C#Cc1cccc(F)c1 + C#C; broken C-C in C#Cc1cccc(C#C)c1 139.5, F-H in F 136.3; formed C-F in C#Cc1cccc(F)c1 126.3, C-H in C#C 133.2; ΔH 275.8 - 259.5 = 16.3 kcal/mol

C#Cc1cccc(C(=O)O)c1 + OO -> C#CO + O=C(O)c1cccc(O)c1; broken C-C in C#Cc1cccc(C(=O)O)c1 139.6, O-O in OO 50.1; formed C-O in C#CO 122.4, C-O in O=C(O)c1cccc(O)c1 112.0; ΔH 189.7 - 234.4 = -44.7 kcal/mol